Calculated positions (Å) and forces (kcal/mol/Å, ±0.2), distorted molecules. Atoms in the order of the SMILES, hydrogens last

CS(=O)(=O)C#CCc1ccc(C(F)(F)F)cc1

Energy above the relaxed shape: 12.4 kcal/mol

atom  x (Å)   y (Å)   z (Å)   Fx (kcal/mol/Å)  Fy (kcal/mol/Å)  Fz (kcal/mol/Å)
C1    -4.610  -1.479  1.010   -15.1            17.7             -22.5
S2    -3.453  -2.351  0.008   -29.9            -1.1             -33.8
O3    -3.640  -3.757  0.218   7.6              10.3             2.2
O4    -3.552  -1.813  -1.332  8.5              -8.5             22.1
C5    -1.971  -1.858  0.665   -59.8            -21.3            -21.1
C6    -0.908  -1.520  1.040   82.7             25.3             25.0
C7    0.449   -1.116  1.452   -20.5            5.7              33.3
C8    1.091   -0.070  0.606   6.0              10.3             -35.2
C9    0.605   0.230   -0.697  -14.9            -13.6            4.7
C10   1.228   1.143   -1.511  37.6             5.8              41.6
C11   2.409   1.787   -0.989  -31.2            24.7             -97.0
C12   3.138   2.814   -1.867  -14.8            -42.8            -9.6
F13   3.267   3.964   -1.250  8.0              16.4             3.8
F14   2.508   3.012   -3.032  -5.1             7.2              3.4
F15   4.352   2.346   -2.213  4.1              8.2              8.8
C16   2.936   1.520   0.188   -37.1            -55.9            77.1
C17   2.236   0.572   1.026   24.1             15.0             -0.4
H18   -4.410  -0.383  0.890   -5.3             -24.0            5.5
H19   -4.462  -1.835  2.008   -2.5             0.6              15.2
H20   -5.641  -1.736  0.629   27.4             5.0              8.6
H21   1.059   -2.009  1.542   3.7              -3.1             -3.9
H22   0.389   -0.700  2.490   -1.9             -9.9             -15.0
H23   -0.293  -0.285  -1.068  10.8             5.6              5.8
H24   0.869   1.335   -2.485  -4.8             7.2              -17.0
H25   3.762   2.014   0.598   26.2             13.9             5.5
H26   2.649   0.359   2.016   -3.7             1.2              -7.2

CC(=O)CNC(=S)Nc1ccc(N)cc1

Energy above the relaxed shape: 34.2 kcal/mol

atom  x (Å)   y (Å)   z (Å)   Fx (kcal/mol/Å)  Fy (kcal/mol/Å)  Fz (kcal/mol/Å)
C1    -0.622  3.926   -2.185  49.5             56.1             -45.5
C2    -0.426  2.682   -1.526  62.0             3.7              34.1
O3    -1.327  2.079   -1.038  -29.0            -37.3            13.6
C4    1.069   2.316   -1.320  -67.9            -45.8            65.8
N5    1.049   1.102   -0.491  57.4             -5.8             4.9
C6    2.264   0.483   -0.102  -45.0            83.1             -58.7
S7    3.737   1.135   -0.517  6.1              4.0              0.5
N8    2.157   -0.615  0.559   12.7             -123.0           55.6
C9    0.979   -1.387  0.833   -53.9            81.9             57.8
C10   0.678   -2.603  0.369   -5.3             -66.0            -37.4
C11   -0.574  -3.280  0.669   57.6             -17.8            -21.0
C12   -1.535  -2.757  1.491   30.4             33.2             -21.0
N13   -2.678  -3.427  1.777   -55.7            36.0             34.7
C14   -1.278  -1.432  1.934   8.8              9.9              28.3
C15   -0.055  -0.783  1.714   3.1              -17.7            -28.7
H16   -1.619  4.033   -2.426  -49.6            12.1             -8.4
H17   -0.249  4.806   -1.590  -7.0             -22.6            -12.0
H18   -0.051  3.904   -3.154  -7.6             6.7              19.6
H19   1.625   3.067   -0.821  7.5              23.4             8.4
H20   1.491   2.121   -2.220  33.5             -10.8            -66.0
H21   0.152   0.668   -0.349  -0.1             -2.0             1.8
H22   3.017   -1.168  0.778   -20.5            32.2             -13.1
H23   1.415   -3.109  -0.326  -24.4            11.5             20.8
H24   -0.639  -4.306  0.267   -5.7             15.0             5.3
H25   -2.910  -4.168  1.142   -8.5             2.1              0.1
H26   -3.462  -2.754  2.077   35.2             -46.6            -20.3
H27   -2.011  -0.967  2.631   13.0             -4.8             -16.3
H28   0.066   0.233   2.104   3.7              -11.0            -3.0

CC(=O)N[C@H]1C(=O)N[C@@H]1CF

Energy above the relaxed shape: 30.5 kcal/mol

atom  x (Å)   y (Å)   z (Å)   Fx (kcal/mol/Å)  Fy (kcal/mol/Å)  Fz (kcal/mol/Å)
C1    2.682   0.106   1.795   69.6             -79.1            -101.0
C2    1.694   -0.275  0.660   -41.7            50.0             144.1
O3    1.941   -0.492  -0.452  29.5             -26.2            -100.1
N4    0.383   -0.145  1.123   17.9             -4.2             -20.7
C5    -0.683  -0.448  0.180   81.2             -63.9            69.1
C6    -2.002  -0.081  0.705   -47.9            11.8             12.9
O7    -2.694  -0.222  1.690   16.4             -3.7             -7.7
N8    -2.175  0.598   -0.447  -137.9           62.7             -5.4
C9    -0.909  0.431   -0.964  71.0             83.3             -32.7
C10   -0.815  -0.158  -2.312  9.9              -38.4            -42.7
F11   -1.367  0.718   -3.285  9.5              -16.1            22.0
H12   2.325   0.223   2.728   -31.9            12.6             66.9
H13   3.502   -0.723  1.786   -36.1            22.7             7.4
H14   3.297   0.890   1.430   1.8              29.1             -1.8
H15   0.220   -0.067  2.119   -6.6             -2.0             -10.6
H16   -0.600  -1.484  -0.104  -2.4             -13.5            -5.1
H17   -2.980  1.236   -0.710  35.6             -26.9            6.1
H18   -0.275  1.419   -0.873  -21.5            -42.2            -9.1
H19   0.239   -0.418  -2.611  -22.5            15.4             8.8
H20   -1.374  -1.144  -2.354  5.8              28.6             -0.2